Reaction enthalpies from bond strengths, computed (isolated molecules, 298.15 K, bond dissociation enthalpies in kJ/mol, from a machine-learned potential, ±2 kJ/mol):

O=C(CBr)OP(=O)(O)O + [H][H] -> Br + CC(=O)OP(=O)(O)O; broken Br-C in O=C(CBr)OP(=O)(O)O 257, H-H in [H][H] 435; formed Br-H in Br 365, C-H in CC(=O)OP(=O)(O)O 412; ΔH 692 - 777 = -85 kJ/mol

CC(=O)CC(S)CCCc1ccccc1 + Cl -> CC(=O)CC(S)CCCc1ccc(Cl)cc1 + [H][H]; broken C-H in CC(=O)CC(S)CCCc1ccccc1 472, Cl-H in Cl 431; formed C-Cl in CC(=O)CC(S)CCCc1ccc(Cl)cc1 406, H-H in [H][H] 435; ΔH 903 - 841 = 62 kJ/mol

Cc1ccc(C2=CC2C#N)cc1 + CCl -> Cc1ccc(C)cc1 + N#CC1C=C1Cl; broken C-C in Cc1ccc(C2=CC2C#N)cc1 507, C-Cl in CCl 350; formed C-C in Cc1ccc(C)cc1 432, C-Cl in N#CC1C=C1Cl 384; ΔH 857 - 816 = 41 kJ/mol